Heats of reaction (computed, gas phase, 298.15 K, machine-learned potential, ±3 kJ/mol)

reaction: heat of reaction (kJ/mol)
C=CC(=O)OCc1ccco1 + C=CC=C (1,3-butadiene) ⇌ O=C(OCc1ccco1)C1CC=CCC1: -165.0
C=CC(=O)OCc1ccco1 + ClCl (chlorine) ⇌ C=CC(=O)OCc1cc(Cl)co1 + Cl (hydrogen chloride): -106.5
C=CC(=O)OCc1ccco1 + ClCl (chlorine) ⇌ C=CC(=O)OCc1ccc(Cl)o1 + Cl (hydrogen chloride): -111.2
C=CC(=O)OCc1ccco1 + O[N+](=O)[O-] (nitric acid) ⇌ C=CC(=O)OCc1cc([N+](=O)[O-])co1 + O (water): -112.6
C=CC(=O)OCc1ccncc1 + C=CC=C (1,3-butadiene) ⇌ O=C(OCc1ccncc1)C1CC=CCC1: -165.6
C=CC(=O)OCc1ccncc1 + ClCl (chlorine) ⇌ C=CC(=O)OCc1ccnc(Cl)c1 + Cl (hydrogen chloride): -128.6
C=CC(=O)OCc1ccncc1 + O[N+](=O)[O-] (nitric acid) ⇌ C=CC(=O)OCc1ccnc([N+](=O)[O-])c1 + O (water): -120.2
C=CC(=O)OCc1ccncc1 + C (methane) ⇌ C=CC(=O)OC + Cc1ccncc1: 11.7
C=CC=CC(=O)OCC(F)F + C=C (ethylene) ⇌ O=C(OCC(F)F)C1C=CCCC1: -156.7
C=CC=CC(=O)OCC(F)F + C=CC=C (1,3-butadiene) ⇌ O=C(C=CC1CC=CCC1)OCC(F)F: -148.6
C=CC=CC(=O)OCC(F)F + C (methane) ⇌ C=C (ethylene) + CC=CC(=O)OCC(F)F: 36.6
C=CC=CC(=O)OCC(F)F + O (water) ⇌ O=C(C=CCCO)OCC(F)F: -20.4
C=CCC=CC(=O)OC + BrBr (bromine) ⇌ COC(=O)C=CCC(Br)CBr: -122.4
C=CCC=CC(=O)OC + Br (hydrogen bromide) ⇌ COC(=O)C=CCCCBr: -71.7
C=CCC=CC(=O)OC + C (methane) ⇌ C=CC(=O)OC + C=CCC (1-butene): 24.0
C=CCC=CC(=O)OC + C=CC=C (1,3-butadiene) ⇌ COC(=O)C=CCC1CC=CCC1: -168.9